Bond dissociation enthalpy by substituent (calculated, isolated molecules, 298.15 K, from a machine-learned potential, ±2 kJ/mol)

substituent,molecule,product,bond dissociation enthalpy (kJ/mol)
methylsulfonyl,CC(CCS)S(C)(=O)=O,CC(C[CH]S)S(C)(=O)=O + [H],396.5
methylsulfonyloxy,CC(CCS)OS(C)(=O)=O,CC(C[CH]S)OS(C)(=O)=O + [H],395.8
cyclopropyl,CC(CCS)C1CC1,CC(C[CH]S)C1CC1 + [H],391.5
chloro,CC(Cl)CCS,CC(Cl)C[CH]S + [H],396.9
bromo,CC(Br)CCS,CC(Br)C[CH]S + [H],396.7
phosphono,CC(CCS)P(=O)(O)O,CC(C[CH]S)P(=O)(O)O + [H],394.4
methoxy,COC(C)CCS,COC(C)C[CH]S + [H],397.1
ethynyl,C#CC(C)CCS,C#CC(C)C[CH]S + [H],393.7
acetyl,CC(=O)C(C)CCS,CC(=O)C(C)C[CH]S + [H],390.8
isopropyl,CC(C)C(C)CCS,CC(C)C(C)C[CH]S + [H],389.6
tert-butyl,CC(CCS)C(C)(C)C,CC(C[CH]S)C(C)(C)C + [H],390.0
benzyl,CC(CCS)Cc1ccccc1,CC(C[CH]S)Cc1ccccc1 + [H],388.5
phenyl,CC(CCS)c1ccccc1,CC(C[CH]S)c1ccccc1 + [H],393.7
acetoxy,CC(=O)OC(C)CCS,CC(=O)OC(C)C[CH]S + [H],397.9
methylthio,CSC(C)CCS,CSC(C)C[CH]S + [H],393.8
trifluoromethyl,CC(CCS)C(F)(F)F,CC(C[CH]S)C(F)(F)F + [H],392.1
amino,CC(N)CCS,CC(N)C[CH]S + [H],389.1
vinyl,C=CC(C)CCS,C=CC(C)C[CH]S + [H],394.0
ethyl,CCC(C)CCS,CCC(C)C[CH]S + [H],389.7
H,CCCCS,CCC[CH]S + [H],392.4
aminomethyl,CC(CN)CCS,CC(CN)C[CH]S + [H],383.4
hydroxy,CC(O)CCS,CC(O)C[CH]S + [H],388.4
fluoro,CC(F)CCS,CC(F)C[CH]S + [H],394.0
methoxycarbonyl,COC(=O)C(C)CCS,COC(=O)C(C)C[CH]S + [H],394.8
acetamido,CC(=O)NC(C)CCS,CC(=O)NC(C)C[CH]S + [H],384.2
dimethylamino,CC(CCS)N(C)C,CC(C[CH]S)N(C)C + [H],392.9
nitro,CC(CCS)[N+](=O)[O-],CC(C[CH]S)[N+](=O)[O-] + [H],396.5
methylperoxy,COOC(C)CCS,COOC(C)C[CH]S + [H],393.0
hydroxymethyl,CC(CO)CCS,CC(CO)C[CH]S + [H],386.0
methyl,CC(C)CCS,CC(C)C[CH]S + [H],389.9
carboxy,CC(CCS)C(=O)O,CC(C[CH]S)C(=O)O + [H],396.4
mercapto,CC(S)CCS,CC(S)C[CH]S + [H],396.0
formyl,CC(C=O)CCS,CC(C=O)C[CH]S + [H],392.8
cyano,CC(C#N)CCS,CC(C#N)C[CH]S + [H],394.8
nitroamino,CC(CCS)N[N+](=O)[O-],CC(C[CH]S)N[N+](=O)[O-] + [H],391.5
carbamoyl,CC(CCS)C(N)=O,CC(C[CH]S)C(N)=O + [H],391.8

substituent,molecule,product,bond dissociation enthalpy (kJ/mol)
hydroxymethyl,OCc1ccc2c(Cl)c[nH]c2c1,OCc1ccc2c(Cl)[c][nH]c2c1 + [H],504.5
H,Clc1c[nH]c2ccccc12,Clc1[c][nH]c2ccccc12 + [H],505.6
formyl,O=Cc1ccc2c(Cl)c[nH]c2c1,O=Cc1ccc2c(Cl)[c][nH]c2c1 + [H],506.0
isopropyl,CC(C)c1ccc2c(Cl)c[nH]c2c1,CC(C)c1ccc2c(Cl)[c][nH]c2c1 + [H],505.6
aminomethyl,NCc1ccc2c(Cl)c[nH]c2c1,NCc1ccc2c(Cl)[c][nH]c2c1 + [H],505.2
acetamido,CC(=O)Nc1ccc2c(Cl)c[nH]c2c1,CC(=O)Nc1ccc2c(Cl)[c][nH]c2c1 + [H],505.8
dimethylamino,CN(C)c1ccc2c(Cl)c[nH]c2c1,CN(C)c1ccc2c(Cl)[c][nH]c2c1 + [H],497.4
carbamoyl,NC(=O)c1ccc2c(Cl)c[nH]c2c1,NC(=O)c1ccc2c(Cl)[c][nH]c2c1 + [H],506.0
acetoxy,CC(=O)Oc1ccc2c(Cl)c[nH]c2c1,CC(=O)Oc1ccc2c(Cl)[c][nH]c2c1 + [H],505.9
cyano,N#Cc1ccc2c(Cl)c[nH]c2c1,N#Cc1ccc2c(Cl)[c][nH]c2c1 + [H],507.1
ethyl,CCc1ccc2c(Cl)c[nH]c2c1,CCc1ccc2c(Cl)[c][nH]c2c1 + [H],505.4
amino,Nc1ccc2c(Cl)c[nH]c2c1,Nc1ccc2c(Cl)[c][nH]c2c1 + [H],504.6
chloro,Clc1ccc2c(Cl)c[nH]c2c1,Clc1ccc2c(Cl)[c][nH]c2c1 + [H],506.6
nitro,O=[N+]([O-])c1ccc2c(Cl)c[nH]c2c1,O=[N+]([O-])c1ccc2c(Cl)[c][nH]c2c1 + [H],507.2
methylthio,CSc1ccc2c(Cl)c[nH]c2c1,CSc1ccc2c(Cl)[c][nH]c2c1 + [H],506.0
acetyl,CC(=O)c1ccc2c(Cl)c[nH]c2c1,CC(=O)c1ccc2c(Cl)[c][nH]c2c1 + [H],505.8
methylsulfonyl,CS(=O)(=O)c1ccc2c(Cl)c[nH]c2c1,CS(=O)(=O)c1ccc2c(Cl)[c][nH]c2c1 + [H],506.7
carboxy,O=C(O)c1ccc2c(Cl)c[nH]c2c1,O=C(O)c1ccc2c(Cl)[c][nH]c2c1 + [H],506.1
methoxycarbonyl,COC(=O)c1ccc2c(Cl)c[nH]c2c1,COC(=O)c1ccc2c(Cl)[c][nH]c2c1 + [H],505.9
cyclopropyl,Clc1c[nH]c2cc(C3CC3)ccc12,Clc1[c][nH]c2cc(C3CC3)ccc12 + [H],505.5
fluoro,Fc1ccc2c(Cl)c[nH]c2c1,Fc1ccc2c(Cl)[c][nH]c2c1 + [H],506.7
ethynyl,C#Cc1ccc2c(Cl)c[nH]c2c1,C#Cc1ccc2c(Cl)[c][nH]c2c1 + [H],506.3
hydroxy,Oc1ccc2c(Cl)c[nH]c2c1,Oc1ccc2c(Cl)[c][nH]c2c1 + [H],505.9
trifluoromethyl,FC(F)(F)c1ccc2c(Cl)c[nH]c2c1,FC(F)(F)c1ccc2c(Cl)[c][nH]c2c1 + [H],506.7
methoxy,COc1ccc2c(Cl)c[nH]c2c1,COc1ccc2c(Cl)[c][nH]c2c1 + [H],506.0
mercapto,Sc1ccc2c(Cl)c[nH]c2c1,Sc1ccc2c(Cl)[c][nH]c2c1 + [H],506.3

substituent,molecule,product,bond dissociation enthalpy (kJ/mol)
acetoxy,CC(=O)OCCCCS,CC(=O)OCC[CH]CS + [H],411.6
hydroxy,OCCCCS,OCC[CH]CS + [H],408.8
amino,NCCCCS,NCC[CH]CS + [H],409.3
trifluoromethyl,FC(F)(F)CCCCS,FC(F)(F)CC[CH]CS + [H],409.7
chloro,SCCCCCl,SC[CH]CCCl + [H],410.4
vinyl,C=CCCCCS,C=CCC[CH]CS + [H],408.3
carbamoyl,NC(=O)CCCCS,NC(=O)CC[CH]CS + [H],408.3
cyano,N#CCCCCS,N#CCC[CH]CS + [H],411.2
cyclopropyl,SCCCCC1CC1,SC[CH]CCC1CC1 + [H],407.9
dimethylamino,CN(C)CCCCS,CN(C)CC[CH]CS + [H],404.2
nitro,O=[N+]([O-])CCCCS,O=[N+]([O-])CC[CH]CS + [H],411.0
fluoro,FCCCCS,FCC[CH]CS + [H],410.2
methoxycarbonyl,COC(=O)CCCCS,COC(=O)CC[CH]CS + [H],410.3
ethynyl,C#CCCCCS,C#CCC[CH]CS + [H],410.1
acetyl,CC(=O)CCCCS,CC(=O)CC[CH]CS + [H],408.2
bromo,SCCCCBr,SC[CH]CCBr + [H],410.4
isopropyl,CC(C)CCCCS,CC(C)CC[CH]CS + [H],409.1
tert-butyl,CC(C)(C)CCCCS,CC(C)(C)CC[CH]CS + [H],410.4
carboxy,O=C(O)CCCCS,O=C(O)CC[CH]CS + [H],409.0
benzyl,SCCCCCc1ccccc1,SC[CH]CCCc1ccccc1 + [H],405.7
hydroxymethyl,OCCCCCS,OCCC[CH]CS + [H],397.6
dimethoxyphosphoryloxy,COP(=O)(OC)OCCCCS,COP(=O)(OC)OCC[CH]CS + [H],407.0
methylperoxy,COOCCCCS,COOCC[CH]CS + [H],408.1
formyl,O=CCCCCS,O=CCC[CH]CS + [H],409.3
acetamido,CC(=O)NCCCCS,CC(=O)NCC[CH]CS + [H],403.5
methoxy,COCCCCS,COCC[CH]CS + [H],409.7
aminomethyl,NCCCCCS,NCCC[CH]CS + [H],409.0
methylthio,CSCCCCS,CSCC[CH]CS + [H],406.2
methylsulfonyl,CS(=O)(=O)CCCCS,CS(=O)(=O)CC[CH]CS + [H],410.2
methyl,CCCCCS,CCC[CH]CS + [H],409.5
mercapto,SCCCCS,SC[CH]CCS + [H],409.8
phenyl,SCCCCc1ccccc1,SC[CH]CCc1ccccc1 + [H],409.1
H,CCCCS,CC[CH]CS + [H],408.8
ethyl,CCCCCCS,CCCC[CH]CS + [H],408.7